Calculated isomers (gas phase, 298.15 K):

C20H36N2OS (±1.4 kJ/mol)

isomer                                                              ΔH relative to the lowest isomer listed (kJ/mol)
CC(C)(C)[C@@H]1C[C@@H](/C=N\O)[C@@]2(C)CCCCN(C[C@H]3CCCS3)[C@@H]12  0
CC(C)(C)[C@@H]1C[C@@H](/C=N/O)[C@]2(C)CCCCN(C[C@@H]3CCCS3)[C@@H]12  9
CC(C)(C)[C@@H]1C[C@@H](/C=N/O)[C@]2(C)CCCCN(C[C@H]3CCCS3)[C@H]12    16
CC(C)(C)[C@@H]1C[C@@H](/C=N/O)[C@@]2(C)CCCCN(C[C@H]3CCCS3)[C@H]12   42

C10H17NO3 (±1 kJ/mol)

isomer                            ΔH relative to the lowest isomer listed (kJ/mol)
COC(=O)[C@@H]1CCCC[C@@H]1NC(C)=O  0
COC(=O)[C@@H]1CCCC[C@H]1NC(C)=O   4

C4H5BrF3NO (±1.9 kJ/mol)

isomer                     ΔH relative to the lowest isomer listed (kJ/mol)
NC(=O)C[C@@H](Br)C(F)(F)F  0
O=C(CC(F)(F)F)NCBr         18
N=C(CC(F)(F)F)OCBr         101
C/N=C(\CBr)OC(F)(F)F       119

C10H9N (±0.9 kJ/mol)

isomer               ΔH relative to the lowest isomer listed (kJ/mol)
C/C=C/c1cccc(C#N)c1  0
C/C=C\c1cccc(C#N)c1  8